Computed tautomeric equilibria (isolated molecules, 298.15 K, from a machine-learned potential, ±0.5 kcal/mol):

tautomer A: tautomer B; ΔH (A to B) (kcal/mol); ΔG (A to B) (kcal/mol)
- C=C(O)Oc1cnc(SC)cn1: CSc1cnc(OC(C)=O)cn1; -22.4; -23.5
- O=[N+]([O-])OOC(O)=Cc1ccc(C(F)(F)F)cc1: O=C(Cc1ccc(C(F)(F)F)cc1)OO[N+](=O)[O-]; -18.6; -18.5
- CC=C1CC(SC)CC=C1O: C=CC1CC(SC)CCC1=O; -3.4; -2.9
- C=CC1=C(O)CCC(SC)C1: C=CC1CC(SC)CCC1=O; -4.2; -4.2
- C=CC1CC(SC)CC=C1O: C=CC1CC(SC)CCC1=O; -8.8; -8.8
- CC=C1CC(SC)CCC1=O: C=CC1CC(SC)CCC1=O; 3.6; 4.2